# Calculated geometry (isolated molecules, Å, at the energy minimum)

24
C8H15N
H 0.614 -2.005 0.376
H 1.380 -0.025 1.869
H -1.138 0.491 0.180
C -0.230 1.115 2.559
N -0.568 -0.259 -3.809
C 0.279 -1.007 -1.556
C -0.164 -1.442 -0.140
H 0.140 -0.804 -4.283
C 0.732 0.339 -0.946
H 0.414 2.513 4.054
C 0.396 0.378 1.640
H -0.332 1.064 4.700
H 1.063 -1.608 -2.019
H 0.516 1.250 -1.506
H -1.108 -1.980 -0.053
H 1.790 0.333 -0.682
H -1.213 1.512 2.323
H -0.173 0.662 -3.669
H 1.307 0.988 4.046
H -1.314 -1.855 -2.714
C -0.887 -0.868 -2.522
C -0.149 0.047 0.298
H -1.677 -0.274 -2.057
C 0.323 1.435 3.911
SMILES: C/C=C/[C@@H]1C[C@@H](CN)C1

24
C8H15N
H 1.169 0.070 0.946
C -0.525 0.882 2.896
H 1.585 0.416 2.924
H 1.078 1.619 4.107
H -0.688 1.550 -0.973
C -0.324 -0.375 -2.885
C -0.778 0.685 1.598
H 1.067 1.792 -0.843
H 0.138 -1.959 -0.046
N -0.343 -1.713 -3.470
H -1.349 1.210 3.521
C 0.265 1.061 -0.761
H -1.791 0.867 1.250
H 1.432 -0.547 -1.658
C -0.240 -0.979 -0.332
C 0.382 -0.261 -1.551
H -1.361 -0.049 -2.764
H 0.604 -2.044 -3.608
H 0.134 0.305 -3.606
H -0.780 -2.362 -2.828
H -1.327 -1.028 -0.429
C 0.783 0.699 3.600
H 0.701 -0.073 4.366
C 0.169 0.233 0.546
SMILES: C/C=C\[C@@H]1C[C@H](CN)C1

26
C9H12FN3O
H 2.587 -3.646 0.990
N -1.023 1.847 -0.781
C -0.309 1.366 0.315
C 2.276 -2.664 1.314
H -3.541 1.284 -1.413
C 1.500 -0.127 2.198
H -1.676 2.574 -0.506
C -2.813 0.462 -1.439
C 2.316 -0.928 2.990
N -1.472 0.939 -1.756
H -1.724 0.861 -3.819
H 0.011 -0.258 -0.802
H -2.798 -0.028 -0.468
O -0.199 2.039 1.322
H 1.198 0.851 2.531
C 1.066 -0.597 0.957
H -2.101 2.447 -3.114
C 1.460 -1.866 0.526
C -1.427 1.582 -3.061
H 2.663 -0.580 3.952
H -3.123 -0.257 -2.194
H -0.412 1.915 -3.255
H 1.126 -2.231 -0.437
F 3.479 -2.947 3.313
C 2.689 -2.178 2.541
N 0.245 0.142 0.094
SMILES: CN(C)NC(=O)Nc1ccc(F)cc1

25
C8H13NO3
H 3.141 -1.118 -0.008
O -1.228 2.029 2.083
H -0.979 -2.480 -2.956
C -1.082 0.096 0.703
H -1.500 1.949 -1.055
C 0.087 -0.488 1.498
C 1.426 -0.249 0.858
O -1.441 -2.276 -0.438
H 0.321 -1.286 -2.729
H 1.823 -2.295 0.541
C 2.168 -1.275 0.437
C -1.275 1.588 0.952
H 1.830 1.692 1.677
O -0.919 -0.105 -0.711
H -0.078 -1.556 1.614
H -1.291 -0.738 -3.173
C -1.081 -1.376 -1.147
C -0.742 -1.483 -2.602
H 0.044 -0.021 2.484
H -1.688 3.326 -0.004
H 1.237 1.724 0.029
N -1.550 2.342 -0.135
H -2.003 -0.394 1.020
H 2.899 1.222 0.342
C 1.880 1.174 0.719
SMILES: C=C(C)C[C@H](OC(C)=O)C(N)=O